Geometry and vibrations, computed (gas phase, Å, at the energy minimum)

COB(O)CNc1nc(CN/C=N/O)c(Cl)o1, C7H12BClN4O4:

Frequencies (harmonic, cm-1): 17, 31, 43, 58, 73, 77, 92, 136, 154, 162, 182, 188, 212, 219, 260, 276, 304, 308, 371, 380, 407, 463, 486, 501, 529, 534, 569, 626, 678, 694, 721, 753, 790, 839, 873, 894, 956, 959, 988, 1005, 1024, 1058, 1112, 1124, 1174, 1185, 1191, 1229, 1238, 1269, 1277, 1293, 1296, 1316, 1351, 1388, 1412, 1438, 1443, 1471, 1474, 1508, 1510, 1523, 1532, 1552, 1662, 1703, 1715, 2991, 3048, 3071, 3117, 3123, 3130, 3149, 3153, 3480, 3612, 3626, 3857
Zero-point energy: 578.0 kJ/mol
Entropy at 298.15 K (vibrations below 60 cm^-1 counted as 60): 580.7 J/(mol K)
Rotational constants (GHz): 0.657, 0.209, 0.181

29
COB(O)CNc1nc(CN/C=N/O)c(Cl)o1
C -4.333 -1.627 -1.976
O -3.166 -1.076 -2.576
B -2.065 -0.882 -1.804
O -2.075 -1.237 -0.501
C -0.849 -0.158 -2.542
N 0.498 -0.681 -2.269
C 1.056 -0.563 -1.046
N 0.470 -0.419 0.105
C 1.519 -0.410 1.036
C 1.259 -0.234 2.492
N 0.568 1.006 2.803
C 1.236 2.192 2.603
N 2.497 2.217 2.401
O 2.930 3.565 2.345
C 2.673 -0.547 0.365
Cl 4.293 -0.582 0.827
O 2.403 -0.649 -0.986
H -5.114 -1.628 -2.730
H -4.148 -2.646 -1.640
H -4.647 -1.032 -1.121
H -1.240 -0.981 -0.063
H -1.006 -0.264 -3.613
H -0.885 0.915 -2.321
H 1.166 -0.575 -3.013
H 0.640 -1.053 2.856
H 2.203 -0.248 3.031
H -0.393 1.031 2.503
H 0.648 3.102 2.674
H 3.865 3.464 2.158

COB(O)CNc1nc(CN/C=N\O)c(Cl)o1, C7H12BClN4O4:

Frequencies (harmonic, cm-1): 15, 21, 39, 42, 51, 63, 70, 103, 128, 161, 173, 174, 197, 236, 255, 264, 290, 336, 346, 374, 407, 461, 495, 507, 541, 550, 561, 582, 643, 665, 734, 742, 761, 785, 843, 898, 900, 917, 946, 980, 1015, 1085, 1095, 1150, 1156, 1174, 1192, 1212, 1216, 1241, 1257, 1307, 1308, 1328, 1340, 1370, 1393, 1408, 1423, 1483, 1495, 1495, 1508, 1512, 1523, 1543, 1658, 1701, 1732, 2997, 3038, 3055, 3065, 3116, 3134, 3159, 3198, 3593, 3642, 3865, 3889
Zero-point energy: 576.2 kJ/mol
Entropy at 298.15 K (vibrations below 60 cm^-1 counted as 60): 595.0 J/(mol K)
Rotational constants (GHz): 0.573, 0.180, 0.147

29
COB(O)CNc1nc(CN/C=N\O)c(Cl)o1
C -2.010 4.393 2.670
O -1.543 3.183 2.077
B -0.243 3.067 1.723
O 0.605 4.112 1.945
C 0.226 1.703 1.082
N -0.899 0.829 0.829
C -0.680 -0.451 0.476
N 0.450 -1.010 0.170
C 0.096 -2.322 -0.163
C 1.114 -3.302 -0.629
N 1.714 -2.939 -1.903
C 0.984 -3.135 -3.042
N 1.136 -2.531 -4.162
O 2.155 -1.550 -4.017
C -1.235 -2.455 -0.026
Cl -2.311 -3.739 -0.259
O -1.769 -1.256 0.394
H -1.776 5.245 2.036
H -3.086 4.303 2.782
H -1.551 4.540 3.645
H 1.502 3.948 1.655
H 0.763 1.884 0.147
H 0.951 1.213 1.744
H -1.782 1.059 1.251
H 1.910 -3.376 0.111
H 0.659 -4.287 -0.726
H 2.234 -2.074 -1.902
H 0.228 -3.909 -3.023
H 2.161 -1.144 -4.885

COB(O)CO[C@H]1CCC[C@@H]1[C@H](CCO)Oc1n[nH]nc1Br, C12H21BBrN3O5:

Frequencies (harmonic, cm-1): 10, 12, 24, 29, 31, 41, 51, 72, 77, 90, 101, 123, 130, 164, 178, 188, 214, 220, 236, 251, 265, 272, 279, 310, 334, 366, 368, 410, 443, 460, 512, 524, 552, 554, 607, 630, 675, 692, 698, 720, 772, 803, 816, 856, 884, 892, 917, 931, 938, 956, 978, 985, 1016, 1023, 1039, 1048, 1069, 1093, 1102, 1105, 1110, 1128, 1146, 1162, 1185, 1190, 1192, 1203, 1216, 1217, 1239, 1247, 1250, 1278, 1287, 1304, 1315, 1321, 1328, 1344, 1354, 1357, 1376, 1385, 1388, 1398, 1407, 1420, 1438, 1442, 1444, 1479, 1482, 1491, 1496, 1510, 1511, 1514, 1518, 1519, 1530, 1589, 2990, 3007, 3026, 3027, 3034, 3046, 3048, 3050, 3052, 3056, 3071, 3093, 3105, 3110, 3116, 3117, 3125, 3148, 3693, 3801, 3846
Zero-point energy: 923.5 kJ/mol
Entropy at 298.15 K (vibrations below 60 cm^-1 counted as 60): 696.7 J/(mol K)
Rotational constants (GHz): 0.260, 0.114, 0.101

43
COB(O)CO[C@H]1CCC[C@@H]1[C@H](CCO)Oc1n[nH]nc1Br
C 1.707 6.085 1.375
O 2.018 4.696 1.342
B 1.023 3.792 1.195
O -0.275 4.184 1.088
C 1.388 2.253 1.151
O 0.168 1.526 1.034
C 0.346 0.121 0.890
C 0.691 -0.562 2.215
C -0.671 -0.865 2.830
C -1.462 -1.381 1.629
C -1.016 -0.471 0.470
C -0.953 -1.159 -0.881
C -2.280 -1.746 -1.323
C -2.232 -2.373 -2.706
O -3.474 -2.957 -3.066
O 0.016 -2.232 -0.751
C 0.974 -2.318 -1.669
N 1.010 -1.676 -2.830
N 2.148 -2.111 -3.372
N 2.850 -2.977 -2.666
C 2.121 -3.126 -1.569
Br 2.606 -4.230 -0.163
H 2.549 6.595 1.832
H 0.804 6.271 1.952
H 1.563 6.462 0.364
H -0.824 3.398 1.004
H 1.940 1.959 2.050
H 2.041 2.030 0.298
H 1.118 -0.049 0.131
H 1.214 -1.497 2.000
H 1.339 0.050 2.840
H -1.119 0.056 3.209
H -0.625 -1.580 3.649
H -1.168 -2.411 1.421
H -2.540 -1.363 1.780
H -1.704 0.372 0.373
H -0.581 -0.459 -1.631
H -3.021 -0.940 -1.313
H -2.605 -2.498 -0.603
H -1.914 -1.635 -3.448
H -1.510 -3.186 -2.724
H -4.125 -2.257 -3.139
H 2.458 -1.789 -4.269